**Computed vibrations (isolated molecules, harmonic)**

C=CC[C@H](C)OC(=O)Cc1ccccc1, C13H16O2:

Vibrational wavenumbers, cm⁻¹: 11, 43, 57, 78, 84, 91, 122, 182, 215, 226, 254, 299, 336, 405, 409, 439, 448, 478, 482, 532, 628, 632, 650, 706, 732, 782, 840, 858, 862, 895, 917, 931, 941, 961, 964, 987, 1000, 1005, 1013, 1019, 1046, 1050, 1100, 1113, 1156, 1163, 1174, 1196, 1200, 1225, 1267, 1292, 1306, 1324, 1331, 1338, 1364, 1386, 1403, 1421, 1456, 1478, 1482, 1489, 1496, 1507, 1533, 1634, 1653, 1696, 1789, 3026, 3046, 3075, 3078, 3096, 3128, 3134, 3142, 3143, 3156, 3175, 3177, 3187, 3196, 3206, 3237
Zero-point energy: 7.116 eV
Entropy at 298.15 K (vibrations below 60 cm^-1 counted as 60): 511.6 J/(mol K)
Rotational constants (GHz): 1.001, 0.421, 0.385

C#CC[C@H](O)[C@H](O)CCCl, C7H11ClO2:

Vibrational wavenumbers, cm⁻¹: 36, 61, 88, 111, 119, 198, 239, 256, 331, 346, 376, 392, 414, 442, 510, 542, 648, 665, 679, 705, 788, 874, 940, 958, 964, 1033, 1067, 1099, 1112, 1139, 1187, 1204, 1246, 1256, 1299, 1320, 1331, 1364, 1395, 1416, 1432, 1453, 1471, 1480, 1491, 2175, 3027, 3046, 3054, 3076, 3098, 3106, 3110, 3169, 3462, 3792, 3815
Zero-point energy: 4.675 eV
Entropy at 298.15 K (vibrations below 60 cm^-1 counted as 60): 446.9 J/(mol K)
Rotational constants (GHz): 2.181, 0.504, 0.448